**Conformers, computed (gas phase, atoms numbered as in the SMILES, hydrogens last, machine-learned potential, ±0.1 kcal/mol)**

CC(=O)Nc1ccc(CC(=O)O)cc1:

conformer: shape | energy above the lowest (kcal/mol)
- 1: C1-C2-N4-C5 176°; C2-N4-C5-C6 3°; C7-C8-C9-C10 108°; C8-C9-C10-O11 86°; C9-C10-O12-H23 176° | 0.00
- 2: C1-C2-N4-C5 -177°; C2-N4-C5-C6 -1°; C7-C8-C9-C10 115°; C8-C9-C10-O11 24°; C9-C10-O12-H23 -177° | 0.28
- 3: C1-C2-N4-C5 177°; C2-N4-C5-C6 2°; C7-C8-C9-C10 116°; C8-C9-C10-O11 38°; C9-C10-O12-H23 -177° | 0.35
- 4: C1-C2-N4-C5 -177°; C2-N4-C5-C6 -1°; C7-C8-C9-C10 92°; C8-C9-C10-O11 161°; C9-C10-O12-H23 5° | 2.95
- 5: C1-C2-N4-C5 -176°; C2-N4-C5-C6 -6°; C7-C8-C9-C10 -96°; C8-C9-C10-O11 -161°; C9-C10-O12-H23 -4° | 3.00

O=[N+]([O-])c1ncnc(/N=N/c2cccc3c2CCNC3)n1:

- 1: O1-N2-C4-N5 -54°; N7-C8-N9-N10 142°; N9-N10-C11-C12 4° | 0.00
- 2: O1-N2-C4-N5 -121°; N7-C8-N9-N10 137°; N9-N10-C11-C12 7° | 0.22
- 3: O1-N2-C4-N5 72°; N7-C8-N9-N10 137°; N9-N10-C11-C12 5° | 0.22
- 4: O1-N2-C4-N5 122°; N7-C8-N9-N10 -46°; N9-N10-C11-C12 10° | 0.43
- 5: O1-N2-C4-N5 -117°; N7-C8-N9-N10 -48°; N9-N10-C11-C12 8° | 0.43

COC(=O)[C@@]1(N(C)C)CNCC[C@H]2CCCC[C@@H]21:

- 1: C1-O2-C3-O4 6°; O2-C3-C5-N6 -58°; C3-C5-N6-C7 -47°; C12 on C13 equatorial; C5 on C18 equatorial | 0.00
- 2: C1-O2-C3-O4 1°; O2-C3-C5-N6 -168°; C3-C5-N6-C7 56°; C12 on C13 equatorial; C5 on C18 equatorial | 0.07
- 3: C1-O2-C3-O4 -1°; O2-C3-C5-N6 21°; C3-C5-N6-C7 55°; C12 on C13 equatorial; C5 on C18 equatorial | 1.06
- 4: C1-O2-C3-O4 -4°; O2-C3-C5-N6 119°; C3-C5-N6-C7 -51°; C12 on C13 equatorial; C5 on C18 equatorial | 1.90
- 5: C1-O2-C3-O4 -1°; O2-C3-C5-N6 16°; C3-C5-N6-C7 -162°; C12 on C13 equatorial; C5 on C18 equatorial | 2.58

c1cnc2c(c1)N[C@@H](CN[C@@]13CCCSC[C@@H]1NCC3)CC2:

- 1: N7-C8-C9-N10 -172°; C8-C9-N10-C11 180°; C9-N10-C11-C12 58° | 0.00
- 2: N7-C8-C9-N10 -59°; C8-C9-N10-C11 161°; C9-N10-C11-C12 160° | 0.81
- 3: N7-C8-C9-N10 -59°; C8-C9-N10-C11 164°; C9-N10-C11-C12 50° | 1.05
- 4: N7-C8-C9-N10 -54°; C8-C9-N10-C11 -79°; C9-N10-C11-C12 91° | 1.78
- 5: N7-C8-C9-N10 -171°; C8-C9-N10-C11 178°; C9-N10-C11-C12 64° | 2.78

c1cnc2c(c1)N[C@@H](CN[C@@]13CCCSC[C@H]1NCC3)CC2:

- 1: N7-C8-C9-N10 -59°; C8-C9-N10-C11 174°; C9-N10-C11-C12 54° | 0.00
- 2: N7-C8-C9-N10 53°; C8-C9-N10-C11 -169°; C9-N10-C11-C12 55°; hydrogen bond N7-H···N10 2.22 Å | 1.89
- 3: N7-C8-C9-N10 -173°; C8-C9-N10-C11 -179°; C9-N10-C11-C12 54° | 2.21
- 4: N7-C8-C9-N10 -52°; C8-C9-N10-C11 -86°; C9-N10-C11-C12 54° | 3.35
- 5: N7-C8-C9-N10 -52°; C8-C9-N10-C11 -100°; C9-N10-C11-C12 174° | 3.91

c1cnc2c(c1)N[C@@H](CN[C@]13CCCSC[C@@H]1NCC3)CC2:

- 1: N7-C8-C9-N10 -65°; C8-C9-N10-C11 172°; C9-N10-C11-C12 -55° | 0.00
- 2: N7-C8-C9-N10 -60°; C8-C9-N10-C11 160°; C9-N10-C11-C12 -174° | 0.09
- 3: N7-C8-C9-N10 -172°; C8-C9-N10-C11 -175°; C9-N10-C11-C12 -54° | 0.72
- 4: N7-C8-C9-N10 -48°; C8-C9-N10-C11 -88°; C9-N10-C11-C12 -53° | 0.73
- 5: N7-C8-C9-N10 -56°; C8-C9-N10-C11 145°; C9-N10-C11-C12 -59° | 1.30